# Conformers, computed (gas phase, atoms numbered as in the SMILES, hydrogens last, machine-learned potential, ±0.4 kJ/mol)

## C=C=CCc1ccncc1

conformer: shape | energy above the lowest (kJ/mol)
- 1: C2-C3-C4-C5 -119°; C3-C4-C5-C6 -104° | 0.0
- 2: C2-C3-C4-C5 -119°; C3-C4-C5-C6 -97° | 0.2
- 3: C2-C3-C4-C5 119°; C3-C4-C5-C6 91° | 0.4

## C=CC=C=CC

- 1: C1-C2-C3-C4 180° | 0.0
- 2: C1-C2-C3-C4 2° | 9.8

## C=CC=C=CCC(C)(C)C

- 1: C1-C2-C3-C4 179°; C4-C5-C6-C7 -108°; C5-C6-C7-C8 63° | 0.0
- 2: C1-C2-C3-C4 180°; C4-C5-C6-C7 -113°; C5-C6-C7-C8 -61° | 0.1
- 3: C1-C2-C3-C4 -180°; C4-C5-C6-C7 108°; C5-C6-C7-C8 57° | 0.5
- 4: C1-C2-C3-C4 -178°; C4-C5-C6-C7 0°; C5-C6-C7-C8 -61° | 6.7